Electron affinities of radicals (computed, isolated molecules, 298.15 K, ±0.6 kcal/mol)

radical	anion	electron affinity (kcal/mol)
COC(=O)c1cccnc1[N]C(C)=O	COC(=O)c1cccnc1[N-]C(C)=O	72.8
[CH2]C(=O)Nc1ncccc1C(=O)OC	[CH2-]C(=O)Nc1ncccc1C(=O)OC	46.2
[CH2]C(=O)Oc1ncccc1C(=O)OC	[CH2-]C(=O)Oc1ncccc1C(=O)OC	56.0
COC(=O)c1cccnc1[S]	COC(=O)c1cccnc1[S-]	61.9
[CH2]C(=O)c1cccnc1C(=O)OC	[CH2-]C(=O)c1cccnc1C(=O)OC	55.2